**Bond lengths and angles (computed, gas phase, atoms numbered as in the SMILES, hydrogens last)**

O=C(CC(=O)c1ccncc1)c1ccccc1:

bond	length (Å)
O1=C2	1.215
C2-C3	1.527
C3-C4	1.521
C4=O5	1.213
C4-C6	1.495
C6:C7	1.392
C7:C8	1.393
C8:N9	1.333
N9:C10	1.338
C10:C11	1.386
C2-C12	1.488
C12:C13	1.398
C13:C14	1.385
C14:C15	1.394
C15:C16	1.389
C16:C17	1.391
C11:C6	1.394
C17:C12	1.396

angle	value (degrees)
O1-C2-C3	119.8
O1-C2-C12	121.4
C3-C2-C12	118.9
C2-C3-C4	113.2
C3-C4-O5	120.7
C3-C4-C6	118.7
O5-C4-C6	120.6
C4-C6-C7	123.1
C4-C6-C11	118.6
C7-C6-C11	118.3
C6-C7-C8	118.3
C7-C8-N9	123.9
C8-N9-C10	117.1
N9-C10-C11	123.7

O=C(CCO)CC(=O)CCO:

bond	length (Å)
O1=C2	1.217
C2-C3	1.501
C3-C4	1.536
C4-O5	1.408
C2-C6	1.525
C6-C7	1.525
C7=O8	1.217
C7-C9	1.501
C9-C10	1.536
C10-O11	1.408

angle	value (degrees)
O1-C2-C3	121.5
O1-C2-C6	119.8
C3-C2-C6	118.8
C2-C3-C4	112.3
C3-C4-O5	113.1
C2-C6-C7	109.7
C6-C7-O8	119.7
C6-C7-C9	118.8
O8-C7-C9	121.5
C7-C9-C10	112.4
C9-C10-O11	113.1

O=C(CCO)CC(=O)Cc1ccccc1:

bond	length (Å)
O1=C2	1.214
C2-C3	1.507
C3-C4	1.518
C4-O5	1.414
C2-C6	1.517
C6-C7	1.523
C7=O8	1.210
C7-C9	1.515
C9-C10	1.516
C10:C11	1.396
C11:C12	1.390
C12:C13	1.392
C13:C14	1.390
C14:C15	1.391
C15:C10	1.393

angle	value (degrees)
O1-C2-C3	122.6
O1-C2-C6	120.9
C3-C2-C6	116.5
C2-C3-C4	112.8
C3-C4-O5	112.1
C2-C6-C7	111.3
C6-C7-O8	121.2
C6-C7-C9	117.1
O8-C7-C9	121.7
C7-C9-C10	110.1
C9-C10-C11	120.3
C9-C10-C15	120.6
C11-C10-C15	119.1
C10-C11-C12	120.4

O=C(CCO)CC(=O)[N+](=O)[O-]:

bond	length (Å)
O1=C2	1.211
C2-C3	1.501
C3-C4	1.518
C4-O5	1.413
C2-C6	1.523
C6-C7	1.495
C7=O8	1.178
C7-N9	1.562
N9=O10	1.207
N9-O11	1.226

angle	value (degrees)
O1-C2-C3	123.5
O1-C2-C6	119.5
C3-C2-C6	117.0
C2-C3-C4	112.4
C3-C4-O5	111.8
C2-C6-C7	109.9
C6-C7-O8	130.3
C6-C7-N9	111.9
O8-C7-N9	117.7
C7-N9-O10	117.1
C7-N9-O11	115.8
O10-N9-O11	127.2